## Calculated electron affinities of radicals (isolated molecules, 298.15 K, machine-learned potential, ±0.02 eV)

| radical | anion | electron affinity (eV) |
| --- | --- | --- |
| O=C([CH]O)C1CC1 | O=C([CH-]O)C1CC1 | 1.409 |
| [CH2]C(=O)C=CC(C)(C)C | [CH2-]C(=O)C=CC(C)(C)C | 1.958 |
| O=C(CO)[C]1CC1 | O=C(CO)[C-]1CC1 | 2.083 |
| C#C[CH]C(=O)NCSC | C#C[CH-]C(=O)NCSC | 2.159 |
| [O]CC(=O)C1CC1 | O=C(C[O-])C1CC1 | 2.305 |
| O=CC=CO[CH]C(=O)O | O=CC=CO[CH-]C(=O)O | 2.369 |
| C#CCC(=O)[N]CSC | C#CCC(=O)[N-]CSC | 3.152 |
| NC(=O)[CH]C(=O)C=CO | NC(=O)[CH-]C(=O)C=CO | 3.258 |
| NC(=O)CC(=O)C=C[O] | NC(=O)CC(=O)C=C[O-] | 3.422 |
| [C]#CCC(=O)NCSC | [C-]#CCC(=O)NCSC | 3.573 |
| [O]C(=O)COC=CC=O | O=CC=COCC(=O)[O-] | 4.190 |